# Bonds broken and formed, computed (gas phase, 298.15 K, bond dissociation enthalpies in kcal/mol, ±0.5 kcal/mol)

ClCC=CC1CO1 + [H][H] (hydrogen) -> CC=CC1CO1 + Cl (hydrogen chloride): ΔH -16.1 kcal/mol
  broken: C-Cl in ClCC=CC1CO1 68.7, H-H in [H][H] (hydrogen) 104.1
  formed: C-H in CC=CC1CO1 85.9, Cl-H in Cl (hydrogen chloride) 103.0

CC(=O)OCC=CCl + Cl (hydrogen chloride) -> CC(=O)OCCl + C=CCl (vinyl chloride): ΔH 10.5 kcal/mol
  broken: C-C in CC(=O)OCC=CCl 100.6, Cl-H in Cl (hydrogen chloride) 103.0
  formed: C-Cl in CC(=O)OCCl 80.9, C-H in C=CCl (vinyl chloride) 112.2